Bond lengths and angles (computed, isolated molecules, atoms numbered as in the SMILES, hydrogens last)

COC(=O)[C@H](N)OC:

| bond | length (Å) |
| --- | --- |
| C1-O2 | 1.434 |
| O2-C3 | 1.337 |
| C3=O4 | 1.202 |
| C3-C5 | 1.528 |
| C5-N6 | 1.422 |
| C5-O7 | 1.417 |
| O7-C8 | 1.414 |
| C1-H9 | 1.087 |
| C1-H10 | 1.083 |
| C1-H11 | 1.086 |
| C5-H12 | 1.093 |
| N6-H13 | 1.010 |
| N6-H14 | 1.012 |
| C8-H15 | 1.085 |
| C8-H16 | 1.094 |
| C8-H17 | 1.094 |

| angle | value (degrees) |
| --- | --- |
| C1-O2-C3 | 114.4 |
| O2-C3-O4 | 124.4 |
| O2-C3-C5 | 111.8 |
| O4-C3-C5 | 123.7 |
| C3-C5-N6 | 107.1 |
| C3-C5-O7 | 109.9 |
| N6-C5-O7 | 111.2 |
| C5-O7-C8 | 112.9 |

COC(=O)[C@H](N)OC(C)=O:

| bond | length (Å) |
| --- | --- |
| C1-O2 | 1.433 |
| O2-C3 | 1.328 |
| C3=O4 | 1.203 |
| C3-C5 | 1.523 |
| C5-N6 | 1.419 |
| C5-O7 | 1.445 |
| O7-C8 | 1.348 |
| C8-C9 | 1.497 |
| C8=O10 | 1.205 |
| C1-H11 | 1.087 |
| C1-H12 | 1.087 |
| C1-H13 | 1.083 |
| C5-H14 | 1.086 |
| N6-H15 | 1.009 |
| N6-H16 | 1.011 |
| C9-H17 | 1.087 |
| C9-H18 | 1.084 |
| C9-H19 | 1.088 |

| angle | value (degrees) |
| --- | --- |
| C1-O2-C3 | 114.3 |
| O2-C3-O4 | 125.4 |
| O2-C3-C5 | 111.1 |
| O4-C3-C5 | 123.4 |
| C3-C5-N6 | 108.0 |
| C3-C5-O7 | 109.2 |
| N6-C5-O7 | 110.2 |
| C5-O7-C8 | 114.8 |
| O7-C8-C9 | 111.4 |
| O7-C8-O10 | 122.7 |
| C9-C8-O10 | 125.9 |

COC(=O)[C@H](N)S:

| bond | length (Å) |
| --- | --- |
| C1-O2 | 1.434 |
| O2-C3 | 1.332 |
| C3=O4 | 1.205 |
| C3-C5 | 1.511 |
| C5-N6 | 1.433 |
| C5-S7 | 1.845 |
| C1-H8 | 1.087 |
| C1-H9 | 1.086 |
| C1-H10 | 1.083 |
| C5-H11 | 1.087 |
| N6-H12 | 1.010 |
| N6-H13 | 1.012 |
| S7-H14 | 1.339 |

| angle | value (degrees) |
| --- | --- |
| C1-O2-C3 | 114.3 |
| O2-C3-O4 | 124.7 |
| O2-C3-C5 | 112.1 |
| O4-C3-C5 | 123.2 |
| C3-C5-N6 | 108.7 |
| C3-C5-S7 | 106.8 |
| N6-C5-S7 | 116.7 |

COC(=O)COC(=O)[C@H](N)C(C)(C)C:

| bond | length (Å) |
| --- | --- |
| C1-O2 | 1.434 |
| O2-C3 | 1.336 |
| C3=O4 | 1.200 |
| C3-C5 | 1.514 |
| C5-O6 | 1.416 |
| O6-C7 | 1.351 |
| C7=O8 | 1.205 |
| C7-C9 | 1.520 |
| C9-N10 | 1.456 |
| C9-C11 | 1.553 |
| C11-C12 | 1.528 |
| C11-C13 | 1.528 |
| C11-C14 | 1.528 |
| C1-H15 | 1.087 |
| C1-H16 | 1.086 |
| C1-H17 | 1.083 |
| C5-H18 | 1.088 |
| C5-H19 | 1.087 |
| C9-H20 | 1.091 |
| N10-H21 | 1.013 |
| N10-H22 | 1.011 |
| C12-H23 | 1.087 |
| C12-H24 | 1.092 |
| C12-H25 | 1.091 |
| C13-H26 | 1.088 |
| C13-H27 | 1.091 |
| C13-H28 | 1.092 |
| C14-H29 | 1.090 |
| C14-H30 | 1.090 |
| C14-H31 | 1.090 |

| angle | value (degrees) |
| --- | --- |
| C1-O2-C3 | 114.4 |
| O2-C3-O4 | 124.9 |
| O2-C3-C5 | 109.6 |
| O4-C3-C5 | 125.6 |
| C3-C5-O6 | 111.7 |
| C5-O6-C7 | 114.0 |
| O6-C7-O8 | 122.5 |
| O6-C7-C9 | 112.7 |
| O8-C7-C9 | 124.8 |
| C7-C9-N10 | 110.6 |
| C7-C9-C11 | 111.8 |
| N10-C9-C11 | 111.1 |
| C9-C11-C12 | 107.8 |
| C9-C11-C13 | 110.5 |

COC(=O)COC(=O)[C@H](N)C(F)(F)F:

| bond | length (Å) |
| --- | --- |
| C1-O2 | 1.435 |
| O2-C3 | 1.335 |
| C3=O4 | 1.200 |
| C3-C5 | 1.514 |
| C5-O6 | 1.418 |
| O6-C7 | 1.341 |
| C7=O8 | 1.201 |
| C7-C9 | 1.527 |
| C9-N10 | 1.442 |
| C9-C11 | 1.524 |
| C11-F12 | 1.335 |
| C11-F13 | 1.328 |
| C11-F14 | 1.338 |
| C1-H15 | 1.086 |
| C1-H16 | 1.086 |
| C1-H17 | 1.083 |
| C5-H18 | 1.086 |
| C5-H19 | 1.087 |
| C9-H20 | 1.088 |
| N10-H21 | 1.010 |
| N10-H22 | 1.013 |

| angle | value (degrees) |
| --- | --- |
| C1-O2-C3 | 114.5 |
| O2-C3-O4 | 125.2 |
| O2-C3-C5 | 109.7 |
| O4-C3-C5 | 125.1 |
| C3-C5-O6 | 110.3 |
| C5-O6-C7 | 114.2 |
| O6-C7-O8 | 124.5 |
| O6-C7-C9 | 111.7 |
| O8-C7-C9 | 123.8 |
| C7-C9-N10 | 113.3 |
| C7-C9-C11 | 109.6 |
| N10-C9-C11 | 108.5 |
| C9-C11-F12 | 111.2 |
| C9-C11-F13 | 111.2 |

COC(=O)COC(=O)[C@H](N)Cc1ccccc1:

| bond | length (Å) |
| --- | --- |
| C1-O2 | 1.434 |
| O2-C3 | 1.335 |
| C3=O4 | 1.201 |
| C3-C5 | 1.512 |
| C5-O6 | 1.415 |
| O6-C7 | 1.355 |
| C7=O8 | 1.202 |
| C7-C9 | 1.521 |
| C9-N10 | 1.446 |
| C9-C11 | 1.540 |
| C11-C12 | 1.506 |
| C12:C13 | 1.395 |
| C13:C14 | 1.391 |
| C14:C15 | 1.391 |
| C15:C16 | 1.391 |
| C16:C17 | 1.391 |
| C17:C12 | 1.396 |
| C1-H18 | 1.083 |
| C1-H19 | 1.087 |
| C1-H20 | 1.086 |
| C5-H21 | 1.087 |
| C5-H22 | 1.087 |
| C9-H23 | 1.091 |
| N10-H24 | 1.013 |
| N10-H25 | 1.012 |
| C11-H26 | 1.090 |
| C11-H27 | 1.089 |
| C13-H28 | 1.082 |
| C14-H29 | 1.081 |
| C15-H30 | 1.081 |
| C16-H31 | 1.081 |
| C17-H32 | 1.082 |

| angle | value (degrees) |
| --- | --- |
| C1-O2-C3 | 114.5 |
| O2-C3-O4 | 124.8 |
| O2-C3-C5 | 109.7 |
| O4-C3-C5 | 125.5 |
| C3-C5-O6 | 112.0 |
| C5-O6-C7 | 114.4 |
| O6-C7-O8 | 122.9 |
| O6-C7-C9 | 110.9 |
| O8-C7-C9 | 126.2 |
| C7-C9-N10 | 113.4 |
| C7-C9-C11 | 110.9 |
| N10-C9-C11 | 110.4 |
| C9-C11-C12 | 113.2 |
| C11-C12-C13 | 120.8 |